Heats of reaction (calculated, isolated molecules, 298.15 K, ±3 kJ/mol)

reaction: ΔH (kJ/mol)
N#CC(=O)CC(=O)S + O → N#CC(O)(O)CC(=O)S: -48
N#CC(=O)CC(=O)S + O → NC(=O)C(=O)CC(=O)S: -114
N#CC(=O)CC(=O)S + C → C#N + CC(=O)CC(=O)S: -14
N#CC(=O)CC(=O)S + [H][H] → N#CC(O)CC(=O)S: -99
N#CC(=O)CC(=O)S + C#N → N#CC(O)(C#N)CC(=O)S: -47
N#CC(=O)CC(=O)S + CO → COC(O)(C#N)CC(=O)S: -67
N#CC(=O)CC(=O)S + CN → CN=C(C#N)CC(=O)S + O: -41
N#CC(=O)CC(=O)S + NO → N#CC(CC(=O)S)=NO + O: -67
NC(=O)C(=O)CC(=O)CCO + O → NC(=O)C(=O)CC(O)(O)CCO: -30
NC(=O)C(=O)CC(=O)CCO + ClCl → NC(=O)C(=O)CC(=O)C(Cl)CO + Cl: -106
NC(=O)C(=O)CC(=O)CCO + CN → CN=C(CC(=O)CCO)C(N)=O + O: -15
NC(=O)C(=O)CC(=O)CCO + [H][H] → NC(=O)C(=O)CC(O)CCO: -51
NC(=O)C(=O)CC(=O)CCO + C#N → N#CC(O)(CCO)CC(=O)C(N)=O: -42
NC(=O)C(=O)CC(=O)CCO + CO → COC(O)(CC(=O)CCO)C(N)=O: -46
NC(=O)C(=O)CC(=O)CCO + CO → COC(O)(CCO)CC(=O)C(N)=O: -30
NC(=O)C(=O)CC(=O)CCO → NC(=O)C(=O)CC(=O)CC=O + [H][H]: 91